## Geometry (computed, isolated molecules, Å, at the energy minimum)

### O=C(C[C@H]1CO1)/N=C/[C@@H]1CO1, C7H9NO3

20
C7H9NO3
C -1.5402 0.0994 -0.6033
H -3.6800 -1.0028 -1.8856
C -2.7605 0.8085 -1.0172
C 1.3872 0.4250 1.2316
C 0.1980 -0.3843 0.7903
H 2.5410 -1.2237 2.1247
O -2.9388 0.9072 -2.4344
O 3.8415 0.3167 1.4722
H -4.8351 0.4068 -1.6229
H 3.4344 -0.0079 -0.5895
H 1.5693 1.2215 0.5084
C -3.8152 0.0567 -1.7083
H -3.0180 1.6925 -0.4497
O 0.1718 -1.5918 0.7658
H 1.1166 0.9217 2.1661
C 3.6038 -0.5319 0.3433
N -0.9280 0.4153 0.4658
H -1.1975 -0.7058 -1.2582
H 4.2336 -1.4094 0.2904
C 2.6162 -0.4136 1.4103

Rotational constants (GHz): 3.554, 0.391, 0.382

### O=C(C[C@H]1CO1)/N=C\[C@H]1CO1, C7H9NO3

20
C7H9NO3
O 1.0424 -0.0929 2.9822
C -0.5926 1.0628 1.5938
C -0.8347 0.8681 -0.7237
H -0.9886 1.4256 2.5402
C -1.6300 -0.2381 -1.3842
H -2.0664 0.1614 -2.3012
H 1.0448 -2.1476 -2.7164
H -1.3403 -2.2960 -2.0639
O 0.0510 1.4715 -1.2865
C 0.7303 0.4077 1.6765
C 1.7611 1.0378 2.5096
C -0.7776 -1.4352 -1.7201
H 1.1009 -0.3862 -2.1670
H 1.5375 1.9688 3.0156
H 2.7994 0.8602 2.2641
H -2.4424 -0.5462 -0.7283
C 0.6263 -1.3551 -2.1106
H 1.0225 -0.2308 0.8536
N -1.2933 1.2283 0.5483
O 0.2499 -1.7640 -0.7818

Rotational constants (GHz): 1.821, 0.765, 0.651

### O=C(C[C@H]1CO1)/N=C\[C@@H]1CO1, C7H9NO3

20
C7H9NO3
H -0.7395 -0.8403 2.1510
O 1.2567 -0.9605 0.2067
C -0.9028 1.2937 0.4070
C -2.0335 0.5165 1.0115
C 1.4835 -1.7055 -0.9902
H -0.0497 1.2968 1.0851
H 3.2321 -0.4997 -0.4023
H 2.0094 -2.6394 -0.8474
C 1.8188 0.8139 -1.4195
C 2.1993 -0.4464 -0.7262
H 0.6563 -1.6913 -1.6878
H -2.4941 -1.3819 2.0269
H -1.1903 2.3357 0.2487
O -2.2002 0.6884 2.4198
C -1.7677 -0.5869 1.9258
N 0.6615 1.3251 -1.4750
C -0.4804 0.7190 -0.9211
H 2.6288 1.3458 -1.9134
O -1.1296 -0.0857 -1.5494
H -2.9587 0.5026 0.4499

Rotational constants (GHz): 1.986, 0.774, 0.677

### O=C(C[C@H]1CO1)/N=C/CCO, C7H11NO3

22
C7H11NO3
O -0.5687 -1.3561 -3.2722
O -2.0998 0.2136 -0.6477
H -0.0769 -0.3729 -5.0924
H -1.4172 -1.2590 1.3355
H 0.4079 -1.4912 3.1365
H -0.9757 -0.5708 3.6840
H -1.4931 0.5425 -3.2272
C -0.9024 0.2856 -0.5222
C 0.0598 0.4215 -1.6761
H 0.3946 1.4625 -1.6920
H 0.2415 1.5593 3.1955
C 0.7884 0.6214 3.3265
H 1.1009 0.5575 4.3665
O 1.9688 0.6151 2.5496
H 0.9412 -0.1914 -1.4834
C -0.1249 -0.5464 2.9969
C -0.5645 0.0425 -2.9825
C 0.2501 -0.4945 -4.0683
N -0.2638 0.3354 0.7445
C -0.6625 -0.5166 1.6058
H 1.3161 -0.6147 -3.9196
H 1.6802 0.7566 1.6424

Rotational constants (GHz): 2.523, 0.457, 0.421